Computed conformers (isolated molecules, atoms numbered as in the SMILES, hydrogens last, ±0.1 kcal/mol)

CC(=O)Nc1cc(Cc2ccccc2)no1:

conformer,shape,relative energy (kcal/mol)
1,C1-C2-N4-C5 178°; C2-N4-C5-C6 2°; C6-C7-C8-C9 67°; C7-C8-C9-C10 60°,0.00
2,C1-C2-N4-C5 -177°; C2-N4-C5-C6 0°; C6-C7-C8-C9 63°; C7-C8-C9-C10 68°,0.01
3,C1-C2-N4-C5 178°; C2-N4-C5-C6 1°; C6-C7-C8-C9 61°; C7-C8-C9-C10 73°,0.04
4,C1-C2-N4-C5 -179°; C2-N4-C5-C6 -2°; C6-C7-C8-C9 -68°; C7-C8-C9-C10 112°,0.04
5,C1-C2-N4-C5 179°; C2-N4-C5-C6 1°; C6-C7-C8-C9 -57°; C7-C8-C9-C10 94°,0.17

Cc1coc(CCO)n1:

conformer,shape,relative energy (kcal/mol)
1,O4-C5-C6-C7 -165°; C5-C6-C7-O8 -63°; C6-C7-O8-H18 62°; hydrogen bond O8-H···N9 2.11 Å,0.00
2,O4-C5-C6-C7 -62°; C5-C6-C7-O8 70°; C6-C7-O8-H18 -53°,2.80

c1cc(OC[C@H]2CN[C@H]3CCCC[C@H]3C2)ccn1:

conformer,shape,relative energy (kcal/mol)
1,C2-C3-O4-C5 179°; C3-O4-C5-C6 -179°; O4-C5-C6-C7 -63°; C5 on C6 equatorial; C10 on C9 axial; C13 on C14 equatorial; N8 on C9 equatorial; C15 on C14 axial,0.00
2,C2-C3-O4-C5 -4°; C3-O4-C5-C6 -79°; O4-C5-C6-C7 180°; C5 on C6 equatorial; C10 on C9 axial; C13 on C14 equatorial; N8 on C9 equatorial; C15 on C14 axial,0.75
3,C2-C3-O4-C5 -178°; C3-O4-C5-C6 -100°; O4-C5-C6-C7 -59°; C5 on C6 equatorial; C10 on C9 axial; C13 on C14 equatorial; N8 on C9 equatorial; C15 on C14 axial,1.84
4,C2-C3-O4-C5 -177°; C3-O4-C5-C6 -101°; O4-C5-C6-C7 67°; C5 on C6 equatorial; C10 on C9 axial; C13 on C14 equatorial; N8 on C9 equatorial; C15 on C14 axial,2.06